## Proton affinities, calculated (gas phase, 298.15 K, ±2 kJ/mol)

### Nn1ccc(=O)cc1

ion formed: atom | proton affinity (kJ/mol)
- [NH3+]n1ccc(=O)cc1: N | 780

### COc1cccc(CCC#N)c1

- COc1cccc(CCC#[NH+])c1: N | 815
- C[OH+]c1cccc(CCC#N)c1: O | 799

### CC(=O)OCC(=O)OCCF

- CC(=[OH+])OCC(=O)OCCF: O | 852
- CC(=O)OCC(=[OH+])OCCF: O | 851
- CC(=O)[OH+]CC(=O)OCCF: O | 780

### C=Cc1nc2ccc(NC(C)=O)cc2[nH]1

- C=Cc1[nH]c2cc(NC(C)=O)ccc2[nH+]1: N | 976
- C=Cc1nc2ccc(NC(C)=[OH+])cc2[nH]1: O | 911

### CC(C)(C)CC(O)CC(=O)N=[N+]=[N-]

- CC(C)(C)CC(O)CC(=[OH+])N=[N+]=[N-]: O | 876

### CC(=O)Oc1cscc1C1CC1

- CC(=[OH+])Oc1cscc1C1CC1: O | 842
- CC(=O)[OH+]c1cscc1C1CC1: O | 768

### NCc1nc2ccc(F)cc2[nH]1

- NCc1[nH]c2cc(F)ccc2[nH+]1: N | 966
- [NH3+]Cc1nc2ccc(F)cc2[nH]1: N | 918

### CC(=O)c1cccc(S)c1F

- CC(=[OH+])c1cccc(S)c1F: O | 857
- CC(=O)c1cccc([SH2+])c1F: S | 766

### CCC1CCN(S(C)(=O)=O)C(=O)C1

- CCC1CCN(S(C)(=O)=O)C(=[OH+])C1: O | 887

### [SiH3]C1C=COC1

- [SiH3]C1C=C[OH+]C1: O | 787